## Calculated bond strengths (gas phase, 298.15 K, ±2 kJ/mol)

### OCCC1CCCSC1

| bond | radicals formed | bond dissociation enthalpy (kJ/mol) |
| --- | --- | --- |
| C-O | hydroxyl radical ([OH]) + [CH2]CC1CCCSC1 | 390.8 |
| C-C | [CH2]O + [CH2]C1CCCSC1 | 360.1 |
| C-C | [CH2]CO + [CH]1CCCSC1 | 366.1 |
| O-H | [O]CCC1CCCSC1 + hydrogen atom ([H]) | 441.5 |
| C-H | O[CH]CC1CCCSC1 + hydrogen atom ([H]) | 394.8 |
| C-H | OC[CH]C1CCCSC1 + hydrogen atom ([H]) | 415.3 |
| C-H | OCC[C]1CCCSC1 + hydrogen atom ([H]) | 400.0 |
| C-H | OCCC1[CH]CCSC1 + hydrogen atom ([H]) | 414.5 |
| C-H | OCCC1C[CH]CSC1 + hydrogen atom ([H]) | 410.2 |
| C-H | OCCC1CC[CH]SC1 + hydrogen atom ([H]) | 390.1 |
| C-H | OCCC1[CH]SCCC1 + hydrogen atom ([H]) | 390.5 |

### OCCC1CCNC1

| bond | radicals formed | bond dissociation enthalpy (kJ/mol) |
| --- | --- | --- |
| C-O | hydroxyl radical ([OH]) + [CH2]CC1CCNC1 | 406.9 |
| C-C | [CH2]O + [CH2]C1CCNC1 | 374.2 |
| C-C | [CH2]CO + [CH]1CCNC1 | 375.6 |
| O-H | [O]CCC1CCNC1 + hydrogen atom ([H]) | 452.2 |
| C-H | O[CH]CC1CCNC1 + hydrogen atom ([H]) | 388.0 |
| C-H | OC[CH]C1CCNC1 + hydrogen atom ([H]) | 415.2 |
| C-H | OCC[C]1CCNC1 + hydrogen atom ([H]) | 408.7 |
| C-H | OCCC1[CH]CNC1 + hydrogen atom ([H]) | 405.1 |
| C-H | OCCC1C[CH]NC1 + hydrogen atom ([H]) | 382.6 |
| N-H | OCCC1CC[N]C1 + hydrogen atom ([H]) | 395.5 |
| C-H | OCCC1[CH]NCC1 + hydrogen atom ([H]) | 388.9 |

### OCCC1CCNCC1

| bond | radicals formed | bond dissociation enthalpy (kJ/mol) |
| --- | --- | --- |
| C-O | hydroxyl radical ([OH]) + [CH2]CC1CCNCC1 | 392.1 |
| C-C | [CH2]O + [CH2]C1CCNCC1 | 361.8 |
| C-C | [CH2]CO + [CH]1CCNCC1 | 371.3 |
| O-H | [O]CCC1CCNCC1 + hydrogen atom ([H]) | 439.1 |
| C-H | O[CH]CC1CCNCC1 + hydrogen atom ([H]) | 397.9 |
| C-H | OC[CH]C1CCNCC1 + hydrogen atom ([H]) | 418.6 |
| C-H | OCC[C]1CCNCC1 + hydrogen atom ([H]) | 408.5 |
| C-H | OCCC1[CH]CNCC1 + hydrogen atom ([H]) | 420.6 |
| C-H | OCCC1C[CH]NCC1 + hydrogen atom ([H]) | 385.4 |
| N-H | OCCC1CC[N]CC1 + hydrogen atom ([H]) | 400.7 |

### OCCC1CCNN1

| bond | radicals formed | bond dissociation enthalpy (kJ/mol) |
| --- | --- | --- |
| C-O | hydroxyl radical ([OH]) + [CH2]CC1CCNN1 | 406.0 |
| C-C | [CH2]O + [CH2]C1CCNN1 | 375.5 |
| C-C | [CH2]CO + [CH]1CCNN1 | 361.9 |
| O-H | [O]CCC1CCNN1 + hydrogen atom ([H]) | 450.6 |
| C-H | O[CH]CC1CCNN1 + hydrogen atom ([H]) | 385.7 |
| C-H | OC[CH]C1CCNN1 + hydrogen atom ([H]) | 417.5 |
| C-H | OCC[C]1CCNN1 + hydrogen atom ([H]) | 396.0 |
| C-H | OCCC1[CH]CNN1 + hydrogen atom ([H]) | 412.9 |
| C-H | OCCC1C[CH]NN1 + hydrogen atom ([H]) | 389.5 |
| N-H | OCCC1CC[N]N1 + hydrogen atom ([H]) | 328.9 |
| N-H | OCCC1CCN[N]1 + hydrogen atom ([H]) | 320.2 |

### OCCC1CCOCC1

| bond | radicals formed | bond dissociation enthalpy (kJ/mol) |
| --- | --- | --- |
| C-O | hydroxyl radical ([OH]) + [CH2]CC1CCOCC1 | 389.5 |
| C-C | [CH2]O + [CH2]C1CCOCC1 | 357.0 |
| C-C | [CH2]CO + [CH]1CCOCC1 | 367.4 |
| O-H | [O]CCC1CCOCC1 + hydrogen atom ([H]) | 434.1 |
| C-H | O[CH]CC1CCOCC1 + hydrogen atom ([H]) | 394.2 |
| C-H | OC[CH]C1CCOCC1 + hydrogen atom ([H]) | 414.1 |
| C-H | OCC[C]1CCOCC1 + hydrogen atom ([H]) | 401.4 |
| C-H | OCCC1[CH]COCC1 + hydrogen atom ([H]) | 422.0 |
| C-H | OCCC1C[CH]OCC1 + hydrogen atom ([H]) | 398.4 |

### OCCC1CCS1

| bond | radicals formed | bond dissociation enthalpy (kJ/mol) |
| --- | --- | --- |
| C-O | hydroxyl radical ([OH]) + [CH2]CC1CCS1 | 395.7 |
| C-C | [CH2]O + [CH2]C1CCS1 | 355.6 |
| C-C | [CH2]CO + [CH]1CCS1 | 356.7 |
| O-H | [O]CCC1CCS1 + hydrogen atom ([H]) | 439.7 |
| C-H | O[CH]CC1CCS1 + hydrogen atom ([H]) | 392.8 |
| C-H | OC[CH]C1CCS1 + hydrogen atom ([H]) | 407.8 |
| C-H | OCC[C]1CCS1 + hydrogen atom ([H]) | 384.2 |
| C-H | OCCC1[CH]CS1 + hydrogen atom ([H]) | 414.5 |
| C-H | OCCC1C[CH]S1 + hydrogen atom ([H]) | 390.9 |

### OCCC1CCSC1

| bond | radicals formed | bond dissociation enthalpy (kJ/mol) |
| --- | --- | --- |
| C-O | hydroxyl radical ([OH]) + [CH2]CC1CCSC1 | 393.5 |
| C-C | [CH2]O + [CH2]C1CCSC1 | 361.6 |
| C-C | [CH2]CO + [CH]1CCSC1 | 368.1 |
| O-H | [O]CCC1CCSC1 + hydrogen atom ([H]) | 440.6 |
| C-H | O[CH]CC1CCSC1 + hydrogen atom ([H]) | 396.9 |
| C-H | OC[CH]C1CCSC1 + hydrogen atom ([H]) | 416.8 |
| C-H | OCC[C]1CCSC1 + hydrogen atom ([H]) | 406.6 |
| C-H | OCCC1[CH]CSC1 + hydrogen atom ([H]) | 413.2 |
| C-H | OCCC1C[CH]SC1 + hydrogen atom ([H]) | 382.4 |
| C-H | OCCC1[CH]SCC1 + hydrogen atom ([H]) | 382.3 |

### OCCC1CCSCC1

| bond | radicals formed | bond dissociation enthalpy (kJ/mol) |
| --- | --- | --- |
| C-O | hydroxyl radical ([OH]) + [CH2]CC1CCSCC1 | 391.8 |
| C-C | [CH2]O + [CH2]C1CCSCC1 | 360.3 |
| C-C | [CH2]CO + [CH]1CCSCC1 | 370.6 |
| O-H | [O]CCC1CCSCC1 + hydrogen atom ([H]) | 439.5 |
| C-H | O[CH]CC1CCSCC1 + hydrogen atom ([H]) | 395.3 |
| C-H | OC[CH]C1CCSCC1 + hydrogen atom ([H]) | 415.8 |
| C-H | OCC[C]1CCSCC1 + hydrogen atom ([H]) | 407.0 |
| C-H | OCCC1[CH]CSCC1 + hydrogen atom ([H]) | 408.7 |
| C-H | OCCC1C[CH]SCC1 + hydrogen atom ([H]) | 395.1 |